# Computed acidities of CC(C)COC(=O)C(N)C(C)C (gas phase, 298.15 K, ±0.5 kcal/mol)

| ion formed | atom | deprotonation enthalpy (kcal/mol) |
| --- | --- | --- |
| CC(C)COC(=O)[C-](N)C(C)C | C | 370.0 |
| CC(C)COC(=O)C([NH-])C(C)C | N | 384.8 |